# Geometry (calculated, isolated molecules, Å, at the energy minimum)

9
C2H4N2O
N -0.37 0.05 1.38
C 0.60 0.33 0.49
C 0.27 -0.04 -0.93
O 1.68 0.84 0.75
H 1.07 0.19 -1.64
H -0.94 -0.74 -2.21
N -0.86 -0.55 -1.22
H -1.22 -0.36 1.05
H -0.23 0.28 2.34

Structure: N=CC(N)=O

12
C4H5BrO2
O -0.25 0.08 -1.97
C -0.02 -0.30 -0.65
C -1.17 0.26 1.53
Br -0.87 -1.43 2.30
H 1.76 -0.50 0.69
H -0.33 -1.34 -0.49
H 0.62 0.26 -2.35
O 2.26 0.11 -1.17
C -0.77 0.58 0.31
H -1.70 0.93 2.19
C 1.46 -0.23 -0.33
H -0.98 1.58 -0.05

Structure: O=C[C@H](O)/C=C\Br

38
C12H21NO2S2
H -3.45 -0.91 2.74
O 4.00 -1.02 0.07
H -0.92 0.70 2.13
H -1.81 -1.34 3.23
H -0.37 1.58 -1.68
H -3.65 -1.08 0.66
S 1.85 2.98 -2.14
S 0.12 2.65 0.36
H 1.60 -2.50 -1.44
H -2.58 0.14 3.84
H 3.25 -3.11 -1.17
H 3.57 1.46 -0.56
C 1.79 2.62 -0.35
H 0.77 -1.50 0.42
C -2.47 -0.51 2.97
H 1.60 0.16 -1.61
H 2.77 1.26 0.98
C 2.66 -2.26 -1.46
H -3.25 -0.05 -0.68
C 2.59 1.35 -0.09
H -2.52 1.14 1.58
C -1.88 0.28 1.82
C 1.96 0.05 -0.58
C 0.77 -0.42 0.30
H 1.09 4.08 -2.09
C -0.59 -0.05 -0.26
C -0.73 1.43 -0.66
C -2.77 -2.09 -0.94
H -1.78 1.72 -0.65
C -2.85 -0.87 -0.05
H 0.90 0.01 1.30
O -1.79 -2.75 -1.13
H 2.28 3.44 0.17
H 2.91 -1.99 -2.49
C 2.98 -1.07 -0.59
H -3.73 -2.34 -1.44
H -0.71 -0.63 -1.18
N -1.64 -0.55 0.64

Structure: CCN(CC=O)[C@H]1CS[C@H](S)C[C@@H](C(C)=O)C1

17
C6H8N2O
C -0.59 -1.66 -1.02
H -0.61 0.99 -1.30
C -0.33 -2.86 -0.41
O 0.78 1.50 1.47
C 0.43 -1.25 0.96
H -0.53 -3.86 -0.73
H 0.59 -3.30 1.43
H -0.51 3.69 0.59
C 0.26 1.72 0.39
H 1.05 3.59 -0.22
C -0.10 -0.64 -0.15
N -0.19 0.73 -0.43
H -1.06 -1.52 -1.97
H 0.89 -0.83 1.84
C 0.07 3.12 -0.14
H -0.43 3.16 -1.10
N 0.28 -2.60 0.78

Structure: CC(=O)Nc1cc[nH]c1

21
C7H8BNO4
H -3.86 -0.30 1.19
C -2.19 0.88 0.54
C -0.85 0.89 0.19
H -0.37 1.81 -0.12
H 1.73 -1.34 -0.07
O 1.94 1.56 -1.84
B 1.58 0.28 -1.59
C -2.81 -0.30 0.93
C -0.73 -1.47 0.65
C -2.08 -1.48 0.99
H -2.76 1.80 0.49
H 1.44 -0.19 -3.47
C 1.36 -0.32 -0.13
O 1.35 -0.60 -2.60
H -2.55 -2.40 1.30
O 2.13 1.65 0.89
H 2.07 2.04 -1.01
C -0.11 -0.29 0.25
O 2.71 -0.23 1.77
H -0.15 -2.39 0.70
N 2.14 0.42 0.93

Structure: O=[N+]([O-])[C@H](B(O)O)c1ccccc1

33
C13H20
H 2.62 3.47 2.11
C -2.28 -1.12 -1.96
C 0.07 1.97 -0.22
C 1.95 0.38 0.07
H -2.04 -2.32 0.47
H 0.65 -0.13 2.49
C 0.02 -0.23 -1.42
H -1.76 -0.59 0.69
H -0.67 1.00 2.29
H 2.09 2.49 0.14
H 0.34 1.08 3.74
H -2.06 -0.96 -3.02
C 0.35 0.90 2.67
C 1.96 2.79 2.63
C -0.40 -2.71 -1.67
H -0.10 -2.63 -2.72
H -2.95 -1.98 -1.88
C 1.35 -0.47 -0.76
H -0.40 2.93 -0.01
H 1.88 2.89 3.70
H 1.86 -1.39 -1.00
H -1.15 -3.50 -1.60
C -1.32 -1.51 0.31
H -2.82 -0.25 -1.58
H 0.19 -0.23 -2.51
C 1.38 1.72 0.46
C 1.27 1.86 1.97
C -0.99 -1.39 -1.17
H 0.46 -3.02 -1.08
H -1.46 1.41 -1.51
H 2.91 0.13 0.50
C -0.53 1.12 -1.05
H -0.43 -1.73 0.90

Structure: C=C(C)[C@@H]1C=C[C@H](C(C)(C)C)C=C1